**Bond dissociation enthalpy by substituent, calculated (isolated molecules, 298.15 K, from a machine-learned potential, ±2 kJ/mol)**

substituent: molecule; product; bond dissociation enthalpy (kJ/mol)
ethyl: CCCNC(=O)CO[N+](=O)[O-]; CCC[N]C(=O)CO[N+](=O)[O-] + [H]; 456.2
amino: NCNC(=O)CO[N+](=O)[O-]; NC[N]C(=O)CO[N+](=O)[O-] + [H]; 456.9
phenyl: O=C(CO[N+](=O)[O-])NCc1ccccc1; O=C(CO[N+](=O)[O-])[N]Cc1ccccc1 + [H]; 458.0
aminomethyl: NCCNC(=O)CO[N+](=O)[O-]; NCC[N]C(=O)CO[N+](=O)[O-] + [H]; 460.3
carboxy: O=C(O)CNC(=O)CO[N+](=O)[O-]; O=C(O)C[N]C(=O)CO[N+](=O)[O-] + [H]; 467.7

cyano: COCOC(=O)c1cccc(C#N)c1; COCO[C]=O + N#Cc1c[c]ccc1; 444.5
nitro: COCOC(=O)c1cccc([N+](=O)[O-])c1; COCO[C]=O + O=[N+]([O-])c1c[c]ccc1; 444.8
trifluoromethyl: COCOC(=O)c1cccc(C(F)(F)F)c1; COCO[C]=O + FC(F)(F)c1c[c]ccc1; 445.2
aminomethyl: COCOC(=O)c1cccc(CN)c1; COCO[C]=O + NCc1c[c]ccc1; 445.3
isopropyl: COCOC(=O)c1cccc(C(C)C)c1; COCO[C]=O + CC(C)c1c[c]ccc1; 446.2

methoxy: COCCCC(=O)O; CO[CH]CCC(=O)O + [H]; 397.9
acetoxy: CC(=O)OCCCC(=O)O; CC(=O)O[CH]CCC(=O)O + [H]; 412.4
isopropyl: CC(C)CCCC(=O)O; CC(C)[CH]CCC(=O)O + [H]; 415.0
bromo: O=C(O)CCCBr; O=C(O)CC[CH]Br + [H]; 415.1
hydroxymethyl: O=C(O)CCCCO; O=C(O)CC[CH]CO + [H]; 419.4